**Reaction enthalpies from bond strengths (calculated, isolated molecules, 298.15 K, bond dissociation enthalpies in kJ/mol, ±2 kJ/mol)**

COc1nccc(Br)n1 + ClCl (chlorine) → COc1nc(Cl)cc(Br)n1 + Cl (hydrogen chloride)
Broken: C-H in COc1nccc(Br)n1 448, Cl-Cl in ClCl (chlorine) 242
Formed: C-Cl in COc1nc(Cl)cc(Br)n1 385, H-Cl in Cl (hydrogen chloride) 431
ΔH = 690 - 816 = -126 kJ/mol